**Computed heats of reaction (isolated molecules, 298.15 K, ±3 kJ/mol)**

| reaction | ΔH (kJ/mol) | Gibbs energy of reaction (kJ/mol) |
| --- | --- | --- |
| C=Cc1ccc(C2CC2)cc1 + hydrogen bromide (Br) -> BrCCc1ccc(C2CC2)cc1 | -63.3 | -18.7 |
| N=CC=CC1CCC1 + hydrogen chloride (Cl) -> N=CC(Cl)CC1CCC1 | -42.9 | 2.0 |
| CC(=O)NOC(=O)CC(=O)O + chlorine (ClCl) -> O=C(O)CC(=O)ONC(=O)CCl + hydrogen chloride (Cl) | -101.0 | -100.2 |